Conformers of CC/C=N/CNC(C)=O (computed, isolated molecules, atoms numbered as in the SMILES, hydrogens last, ±0.1 kcal/mol):

{"conformer": "1", "shape": "C1-C2-C3-N4 1°; C3-N4-C5-N6 113°; N4-C5-N6-C7 -79°; C5-N6-C7-C8 173°", "energy_above_the_lowest_kcal_per_mol": 0.00}
{"conformer": "2", "shape": "C1-C2-C3-N4 -116°; C3-N4-C5-N6 -112°; N4-C5-N6-C7 79°; C5-N6-C7-C8 -172°", "energy_above_the_lowest_kcal_per_mol": 0.22}
{"conformer": "3", "shape": "C1-C2-C3-N4 -122°; C3-N4-C5-N6 110°; N4-C5-N6-C7 -79°; C5-N6-C7-C8 171°", "energy_above_the_lowest_kcal_per_mol": 0.35}
{"conformer": "4", "shape": "C1-C2-C3-N4 -118°; C3-N4-C5-N6 -134°; N4-C5-N6-C7 179°; C5-N6-C7-C8 176°", "energy_above_the_lowest_kcal_per_mol": 1.79}
{"conformer": "5", "shape": "C1-C2-C3-N4 0°; C3-N4-C5-N6 -180°; N4-C5-N6-C7 -180°; C5-N6-C7-C8 180°", "energy_above_the_lowest_kcal_per_mol": 2.05}